**Vibrations (computed, gas phase, harmonic)**

CN(C)[C@H](N)NC(=O)c1ccccc1, C10H15N3O

Harmonic vibrations (cm^-1): 32, 38, 68, 83, 118, 170, 225, 241, 249, 269, 300, 322, 334, 386, 408, 411, 440, 514, 531, 558, 625, 633, 677, 702, 721, 812, 825, 864, 874, 911, 948, 996, 1013, 1016, 1023, 1049, 1069, 1073, 1101, 1123, 1138, 1146, 1174, 1195, 1200, 1220, 1272, 1283, 1328, 1335, 1352, 1388, 1438, 1442, 1480, 1480, 1489, 1504, 1511, 1518, 1527, 1544, 1629, 1639, 1652, 1731, 2959, 2972, 3076, 3085, 3090, 3135, 3146, 3177, 3187, 3197, 3207, 3214, 3511, 3602, 3640
Zero-point energy: 155.2 kcal/mol
Entropy at 298.15 K (vibrations below 60 cm^-1 counted as 60): 487.5 J/(mol K)
Rotational constants (GHz): 1.478, 0.352, 0.333

NN[C@]1(C(=O)[C@H](C[C@H](O)NO)c2nnns2)CN1, C7H13N7O3S

Harmonic vibrations (cm^-1): 29, 41, 53, 65, 68, 98, 117, 134, 139, 184, 185, 205, 231, 269, 273, 298, 316, 332, 350, 365, 405, 439, 458, 520, 547, 570, 595, 605, 634, 673, 715, 734, 766, 798, 850, 866, 902, 925, 930, 947, 951, 982, 996, 1022, 1043, 1058, 1061, 1074, 1084, 1115, 1124, 1154, 1178, 1210, 1238, 1272, 1282, 1290, 1310, 1328, 1340, 1356, 1363, 1376, 1410, 1418, 1446, 1472, 1480, 1497, 1502, 1514, 1662, 1754, 3016, 3053, 3105, 3119, 3136, 3238, 3467, 3468, 3478, 3516, 3589, 3811, 3834
Zero-point energy: 149.9 kcal/mol
Entropy at 298.15 K (vibrations below 60 cm^-1 counted as 60): 576.1 J/(mol K)
Rotational constants (GHz): 0.444, 0.301, 0.215

NN[C@]1(C(=O)[C@H](C[C@@H](O)NO)c2nnns2)CN1, C7H13N7O3S

Harmonic vibrations (cm^-1): 21, 33, 39, 43, 59, 77, 104, 136, 154, 182, 203, 210, 229, 277, 284, 294, 327, 341, 346, 386, 454, 483, 489, 524, 537, 572, 585, 617, 635, 666, 683, 732, 744, 791, 816, 860, 890, 926, 931, 940, 962, 986, 994, 1002, 1036, 1056, 1060, 1105, 1119, 1124, 1152, 1174, 1181, 1218, 1240, 1274, 1279, 1301, 1303, 1324, 1340, 1350, 1365, 1368, 1394, 1409, 1453, 1462, 1477, 1502, 1507, 1511, 1689, 1750, 3043, 3051, 3107, 3123, 3134, 3221, 3442, 3467, 3479, 3549, 3570, 3810, 3838
Zero-point energy: 150.0 kcal/mol
Entropy at 298.15 K (vibrations below 60 cm^-1 counted as 60): 576.6 J/(mol K)
Rotational constants (GHz): 0.444, 0.311, 0.216